# Calculated geometry and vibrations (isolated molecules, Å, at the energy minimum)

## CCC[SiH2]N(C)C, C5H15NSi

22
CCC[SiH2]N(C)C C5H15NSi
C -2.0280 1.4154 -1.8986
C -0.8594 1.1820 -0.9507
C 0.1418 0.1574 -1.4881
Si 1.5383 -0.2235 -0.3026
N 1.0390 -0.8088 1.2292
C 0.4457 -2.1242 1.3502
C 0.6966 0.0694 2.3274
H -2.5736 0.4867 -2.0681
H -1.6746 1.7722 -2.8663
H -2.7285 2.1503 -1.5025
H -0.3472 2.1288 -0.7616
H -1.2410 0.8446 0.0168
H 0.5634 0.5064 -2.4370
H -0.3804 -0.7779 -1.7179
H 2.3076 1.0140 -0.0449
H 2.3959 -1.2571 -0.9249
H 0.7697 -2.7627 0.5284
H -0.6507 -2.0888 1.3422
H 0.7549 -2.5994 2.2850
H -0.3852 0.2323 2.4096
H 1.0396 -0.3552 3.2751
H 1.1760 1.0384 2.1992

Frequencies (harmonic, cm-1): 34, 62, 70, 114, 155, 221, 230, 256, 275, 290, 359, 362, 565, 641, 695, 728, 778, 827, 911, 913, 941, 1021, 1031, 1059, 1097, 1098, 1129, 1177, 1227, 1232, 1246, 1334, 1336, 1372, 1414, 1449, 1452, 1478, 1488, 1495, 1498, 1505, 1512, 1517, 1536, 2223, 2231, 2973, 2975, 3003, 3021, 3030, 3031, 3039, 3041, 3063, 3098, 3106, 3109, 3111
Zero-point energy: 510 kJ/mol
Entropy at 298.15 K (vibrations below 60 cm^-1 counted as 60): 426.0 J/(mol K)
Rotational constants (GHz): 3.140, 1.104, 1.015

## CC(=O)c1ccc(OC(=O)c2cncc(Br)n2)s1, C11H7BrN2O3S

25
CC(=O)c1ccc(OC(=O)c2cncc(Br)n2)s1 C11H7BrN2O3S
C 1.2169 2.2573 -4.8588
C 1.7817 1.6740 -3.5890
O 2.9801 1.5947 -3.3939
C 0.8253 1.1951 -2.5812
C -0.5471 1.1986 -2.6189
C -1.1277 0.6507 -1.4546
C -0.1649 0.2483 -0.5700
O -0.5280 -0.3044 0.6307
C 0.4073 -0.7171 1.5010
O 1.5930 -0.6507 1.3173
C -0.2005 -1.2781 2.7428
C 0.6409 -1.7929 3.7203
N 0.1571 -2.3050 4.8567
C -1.1612 -2.2947 5.0005
C -1.9910 -1.7726 4.0010
Br -3.8564 -1.7889 4.2638
N -1.5315 -1.2673 2.8804
S 1.4443 0.5188 -1.1208
H 0.6276 1.5084 -5.3875
H 0.5621 3.0987 -4.6342
H 2.0377 2.5871 -5.4871
H -1.1169 1.5799 -3.4523
H -2.1827 0.5511 -1.2576
H 1.7117 -1.7893 3.5806
H -1.5775 -2.7016 5.9110

Frequencies (harmonic, cm-1): 17, 31, 46, 55, 85, 100, 114, 118, 158, 174, 180, 228, 305, 309, 312, 350, 354, 449, 472, 485, 502, 509, 576, 592, 614, 640, 671, 713, 735, 757, 782, 797, 809, 899, 914, 924, 939, 982, 1024, 1045, 1046, 1085, 1124, 1165, 1195, 1212, 1239, 1252, 1308, 1334, 1382, 1396, 1431, 1451, 1477, 1486, 1494, 1569, 1585, 1603, 1727, 1789, 3049, 3122, 3166, 3204, 3218, 3221, 3241
Zero-point energy: 433 kJ/mol
Entropy at 298.15 K (vibrations below 60 cm^-1 counted as 60): 559.0 J/(mol K)
Rotational constants (GHz): 0.831, 0.106, 0.094

## O=P(O)(O)O/C=C/Cc1ccccc1, C9H11O4P

25
O=P(O)(O)O/C=C/Cc1ccccc1 C9H11O4P
O 3.0324 -1.5774 -3.0930
P 2.4086 -0.2760 -3.2797
O 2.3699 0.2743 -4.7539
O 3.0632 0.9185 -2.4877
O 0.8924 -0.1679 -2.8573
C 0.4555 -0.8290 -1.7157
C -0.6342 -0.4195 -1.0812
C -1.1702 -1.1278 0.1240
C -1.2163 -0.2460 1.3507
C -2.3860 -0.1252 2.0968
C -2.4253 0.6734 3.2358
C -1.2894 1.3622 3.6420
C -0.1162 1.2494 2.9019
C -0.0819 0.4529 1.7642
H 2.2754 -0.4360 -5.3941
H 3.9974 0.7624 -2.3260
H 1.0435 -1.6943 -1.4394
H -1.1533 0.4615 -1.4372
H -2.1788 -1.4907 -0.0824
H -0.5548 -2.0075 0.3261
H -3.2737 -0.6594 1.7829
H -3.3419 0.7571 3.8029
H -1.3169 1.9842 4.5253
H 0.7715 1.7838 3.2100
H 0.8292 0.3770 1.1849

Frequencies (harmonic, cm-1): 13, 18, 27, 65, 106, 141, 158, 221, 246, 262, 279, 318, 381, 386, 411, 426, 460, 478, 528, 551, 595, 628, 710, 756, 800, 848, 860, 865, 912, 930, 946, 964, 968, 989, 1006, 1019, 1050, 1052, 1064, 1096, 1107, 1157, 1172, 1200, 1218, 1227, 1283, 1316, 1332, 1347, 1366, 1374, 1480, 1490, 1533, 1634, 1654, 1728, 3033, 3076, 3171, 3175, 3181, 3187, 3193, 3196, 3207, 3854, 3856
Zero-point energy: 504 kJ/mol
Entropy at 298.15 K (vibrations below 60 cm^-1 counted as 60): 499.8 J/(mol K)
Rotational constants (GHz): 1.735, 0.220, 0.207

## O=P(O)(O)O/C=C\Cc1ccccc1, C9H11O4P

25
O=P(O)(O)O/C=C\Cc1ccccc1 C9H11O4P
O 2.3127 -2.2410 2.1555
P 1.2782 -1.2525 1.9168
O 0.0351 -1.8143 1.1471
O 0.6751 -0.5543 3.1985
O 1.7291 0.0351 1.0939
C 2.4060 -0.1393 -0.1027
C 2.0762 0.6014 -1.1544
C 0.9364 1.5886 -1.1406
C -0.4010 0.9189 -0.9234
C -0.9014 0.0194 -1.8663
C -2.1060 -0.6390 -1.6537
C -2.8326 -0.4090 -0.4883
C -2.3474 0.4896 0.4563
C -1.1389 1.1494 0.2367
H -0.5946 -1.1419 0.8507
H 1.2283 -0.7179 3.9666
H 3.1969 -0.8750 -0.0803
H 2.6595 0.4672 -2.0538
H 1.0953 2.3231 -0.3500
H 0.9204 2.1320 -2.0850
H -0.3329 -0.1788 -2.7659
H -2.4746 -1.3380 -2.3910
H -3.7647 -0.9278 -0.3170
H -2.9009 0.6726 1.3665
H -0.7542 1.8312 0.9837

Frequencies (harmonic, cm-1): 28, 32, 66, 83, 98, 131, 160, 189, 276, 318, 331, 352, 411, 417, 433, 450, 462, 494, 519, 582, 628, 680, 714, 753, 762, 830, 858, 867, 916, 923, 942, 954, 971, 992, 1008, 1016, 1020, 1023, 1051, 1064, 1099, 1113, 1173, 1200, 1211, 1227, 1262, 1328, 1340, 1354, 1365, 1408, 1484, 1489, 1532, 1630, 1650, 1710, 3052, 3099, 3175, 3179, 3191, 3195, 3199, 3211, 3217, 3720, 3859
Zero-point energy: 505 kJ/mol
Entropy at 298.15 K (vibrations below 60 cm^-1 counted as 60): 489.2 J/(mol K)
Rotational constants (GHz): 0.967, 0.514, 0.412

## COC(=O)[C@@H]1CNC[C@H](N(C)[C@H]2CCCO2)C1, C12H22N2O3

39
COC(=O)[C@@H]1CNC[C@H](N(C)[C@H]2CCCO2)C1 C12H22N2O3
C 3.9678 1.1633 -2.7473
O 2.6072 0.8989 -2.3907
C 2.3768 -0.3571 -1.9645
O 3.2408 -1.1950 -1.8934
C 0.9295 -0.5646 -1.6050
C 0.0055 -0.3197 -2.8069
N -1.4000 -0.5224 -2.4915
C -1.8293 0.2756 -1.3485
C -0.9655 0.0834 -0.1007
N -1.4981 0.8789 1.0077
C -1.0924 2.2776 1.0051
C -1.3829 0.2823 2.3006
C -2.0804 -1.0855 2.4514
C -0.9494 -2.0655 2.7618
C 0.0702 -1.1467 3.4150
O -0.0044 0.0570 2.6696
C 0.5057 0.3363 -0.4410
H 4.6197 1.0041 -1.8923
H 3.9913 2.2007 -3.0605
H 4.2802 0.5093 -3.5572
H 0.8490 -1.6123 -1.3064
H 0.1329 0.7104 -3.1455
H 0.2754 -0.9747 -3.6358
H -1.5629 -1.5031 -2.2967
H -1.8052 1.3267 -1.6500
H -2.8643 0.0313 -1.1122
H -1.0567 -0.9671 0.1901
H -0.0357 2.4262 1.2471
H -1.2899 2.7177 0.0295
H -1.6911 2.8146 1.7394
H -1.8020 1.0006 3.0097
H -2.7795 -1.0374 3.2849
H -2.6495 -1.3377 1.5602
H -0.5297 -2.4824 1.8462
H -1.2573 -2.8867 3.4052
H -0.1892 -0.9648 4.4647
H 1.0945 -1.5086 3.3656
H 1.1253 0.1609 0.4382
H 0.6432 1.3758 -0.7459

Frequencies (harmonic, cm-1): 20, 25, 62, 68, 82, 111, 117, 156, 167, 198, 212, 234, 256, 267, 298, 302, 322, 328, 370, 428, 439, 500, 528, 563, 578, 619, 713, 735, 764, 778, 806, 860, 882, 885, 899, 920, 930, 945, 949, 976, 981, 1003, 1038, 1075, 1090, 1101, 1106, 1125, 1135, 1139, 1159, 1172, 1180, 1186, 1204, 1210, 1219, 1220, 1272, 1279, 1300, 1305, 1313, 1318, 1321, 1329, 1334, 1348, 1359, 1371, 1378, 1390, 1398, 1424, 1438, 1467, 1478, 1485, 1493, 1494, 1496, 1497, 1501, 1509, 1509, 1511, 1528, 1530, 1788, 2994, 3008, 3027, 3031, 3039, 3042, 3047, 3057, 3060, 3064, 3074, 3087, 3096, 3098, 3107, 3110, 3118, 3123, 3131, 3146, 3177, 3508
Zero-point energy: 909 kJ/mol
Entropy at 298.15 K (vibrations below 60 cm^-1 counted as 60): 554.7 J/(mol K)
Rotational constants (GHz): 0.706, 0.276, 0.249

## C#CCC(=O)CCC(=O)P(C)C, C9H13O2P

25
C#CCC(=O)CCC(=O)P(C)C C9H13O2P
C -1.8040 4.5966 -0.4935
C -1.3878 3.5951 -1.0179
C -0.8997 2.3669 -1.6369
C -0.8756 1.1675 -0.6990
O -1.1743 0.0687 -1.1077
C -0.4261 1.4072 0.7221
C -0.1018 0.1036 1.4222
C 1.0564 -0.6075 0.7432
O 1.8473 0.0067 0.0551
P 1.2845 -2.4128 1.0990
C -0.3543 -3.0358 0.5331
C 2.3273 -2.8240 -0.3457
H -2.1693 5.4847 -0.0410
H -1.4957 2.1021 -2.5076
H 0.1317 2.5125 -1.9707
H 0.4376 2.0723 0.7012
H -1.2218 1.9500 1.2362
H 0.1942 0.2848 2.4583
H -0.9701 -0.5530 1.4462
H -0.2520 -4.1058 0.3542
H -1.1002 -2.9022 1.3138
H -0.6919 -2.5465 -0.3795
H 2.4797 -3.9020 -0.3730
H 3.2938 -2.3382 -0.2348
H 1.8721 -2.4911 -1.2772

Frequencies (harmonic, cm-1): 20, 35, 38, 50, 96, 116, 156, 160, 179, 213, 240, 247, 289, 296, 320, 396, 424, 441, 507, 519, 641, 648, 663, 684, 704, 738, 759, 836, 856, 886, 906, 952, 970, 985, 990, 1013, 1071, 1148, 1199, 1221, 1259, 1309, 1319, 1333, 1371, 1405, 1443, 1455, 1457, 1464, 1466, 1476, 1484, 1712, 1774, 2179, 3038, 3039, 3042, 3050, 3060, 3101, 3115, 3116, 3127, 3132, 3138, 3146, 3462
Zero-point energy: 521 kJ/mol
Entropy at 298.15 K (vibrations below 60 cm^-1 counted as 60): 513.1 J/(mol K)
Rotational constants (GHz): 1.978, 0.367, 0.363